Enthalpies of homolysis of O=C(O)c1cc(F)c[nH]1 (calculated, isolated molecules, 298.15 K, ±0.5 kcal/mol):

{"bond": "C-F", "radicals_formed": "O=C(O)c1c[c]c[nH]1 + [F]", "enthalpy_of_homolysis_kcal_per_mol": 127.6}
{"bond": "C-H", "radicals_formed": "O=C(O)c1[c]c(F)c[nH]1 + [H]", "enthalpy_of_homolysis_kcal_per_mol": 122.1}
{"bond": "C-H", "radicals_formed": "O=C(O)c1cc(F)[c][nH]1 + [H]", "enthalpy_of_homolysis_kcal_per_mol": 122.0}
{"bond": "C-C", "radicals_formed": "O=[C]O + Fc1c[c][nH]c1", "enthalpy_of_homolysis_kcal_per_mol": 117.3}
{"bond": "O-H", "radicals_formed": "[O]C(=O)c1cc(F)c[nH]1 + [H]", "enthalpy_of_homolysis_kcal_per_mol": 111.8}
{"bond": "C-O", "radicals_formed": "O=[C]c1cc(F)c[nH]1 + [OH]", "enthalpy_of_homolysis_kcal_per_mol": 110.2}
{"bond": "N-H", "radicals_formed": "O=C(O)C1=CC(F)=C[N]1 + [H]", "enthalpy_of_homolysis_kcal_per_mol": 98.7}